Calculated bonds broken and formed (gas phase, 298.15 K, bond dissociation enthalpies in kcal/mol, ±0.6 kcal/mol)

CC(=O)Oc1cnc(-c2ccccc2)nc1 + hydrogen chloride (Cl) -> CC(=O)Oc1cnc(-c2ccc(Cl)cc2)nc1 + hydrogen ([H][H]): ΔH 14.3 kcal/mol
  broken: C-H in CC(=O)Oc1cnc(-c2ccccc2)nc1 112.7, Cl-H in hydrogen chloride (Cl) 103.0
  formed: C-Cl in CC(=O)Oc1cnc(-c2ccc(Cl)cc2)nc1 97.3, H-H in hydrogen ([H][H]) 104.1

Cc1cnc(C(F)(F)F)nc1 + hydrogen ([H][H]) -> fluoroform (FC(F)F) + Cc1cncnc1: ΔH -7.7 kcal/mol
  broken: C-C in Cc1cnc(C(F)(F)F)nc1 103.9, H-H in hydrogen ([H][H]) 104.1
  formed: C-H in fluoroform (FC(F)F) 106.6, C-H in Cc1cncnc1 109.1